Vibrations, computed (gas phase, harmonic)

C=CC/C=C(\O)CCC, C8H14O:

Harmonic vibrations (cm^-1): 42, 59, 85, 105, 150, 186, 234, 284, 335, 384, 410, 476, 508, 562, 646, 699, 761, 786, 841, 890, 901, 922, 941, 967, 1029, 1044, 1067, 1105, 1121, 1130, 1188, 1249, 1257, 1295, 1314, 1326, 1344, 1370, 1384, 1411, 1424, 1455, 1479, 1484, 1498, 1506, 1510, 1682, 1727, 3017, 3035, 3037, 3049, 3078, 3084, 3096, 3112, 3119, 3136, 3156, 3200, 3234, 3749
Zero-point energy: 128.2 kcal/mol
Entropy at 298.15 K (vibrations below 60 cm^-1 counted as 60): 426.9 J/(mol K)
Rotational constants (GHz): 3.512, 0.776, 0.738

O=S(=O)(N[C@@]1(CS)CCCC[C@H]1S)c1nsnc1OCF, C10H16FN3O3S4:

Harmonic vibrations (cm^-1): 12, 20, 44, 64, 74, 88, 92, 105, 107, 139, 152, 165, 189, 198, 229, 238, 251, 265, 286, 299, 304, 324, 353, 360, 390, 405, 417, 453, 473, 495, 510, 525, 552, 581, 597, 644, 678, 706, 753, 759, 772, 805, 820, 827, 832, 868, 887, 913, 921, 930, 958, 989, 1010, 1038, 1061, 1078, 1106, 1125, 1138, 1158, 1164, 1169, 1170, 1178, 1210, 1233, 1250, 1278, 1280, 1300, 1311, 1324, 1352, 1360, 1373, 1381, 1392, 1396, 1410, 1431, 1463, 1476, 1479, 1489, 1492, 1497, 1508, 1536, 1569, 2692, 2709, 3024, 3038, 3045, 3050, 3066, 3070, 3072, 3083, 3090, 3096, 3123, 3135, 3141, 3521
Zero-point energy: 172.9 kcal/mol
Entropy at 298.15 K (vibrations below 60 cm^-1 counted as 60): 644.8 J/(mol K)
Rotational constants (GHz): 0.368, 0.147, 0.131

CC(C)COC(=O)CCC(=O)O, C8H14O4:

Harmonic vibrations (cm^-1): 17, 37, 49, 62, 98, 105, 205, 220, 237, 265, 274, 304, 334, 386, 426, 478, 507, 533, 626, 636, 645, 697, 830, 841, 850, 934, 938, 963, 975, 988, 1008, 1031, 1088, 1164, 1165, 1205, 1205, 1212, 1252, 1264, 1318, 1326, 1346, 1381, 1403, 1408, 1420, 1431, 1438, 1460, 1470, 1490, 1496, 1503, 1512, 1519, 1789, 1813, 3027, 3028, 3057, 3068, 3069, 3076, 3099, 3105, 3118, 3121, 3128, 3128, 3139, 3774
Zero-point energy: 138.0 kcal/mol
Entropy at 298.15 K (vibrations below 60 cm^-1 counted as 60): 485.6 J/(mol K)
Rotational constants (GHz): 1.576, 0.509, 0.452

C[Si](C)(C)c1nnc(NC(=O)N[C@@H]2c3snnc3[C@@H]2[N+](=O)[O-])s1, C10H13N7O3S2Si:

Harmonic vibrations (cm^-1): 3, 14, 19, 30, 41, 50, 64, 66, 76, 106, 124, 144, 148, 163, 169, 170, 178, 190, 212, 224, 229, 263, 298, 314, 334, 359, 390, 417, 454, 464, 481, 514, 547, 587, 614, 622, 632, 639, 649, 673, 683, 698, 710, 714, 737, 764, 766, 776, 780, 791, 805, 828, 861, 868, 871, 874, 892, 957, 1029, 1051, 1064, 1116, 1140, 1177, 1205, 1219, 1263, 1279, 1292, 1293, 1294, 1300, 1305, 1367, 1394, 1420, 1449, 1454, 1459, 1459, 1466, 1470, 1476, 1500, 1510, 1539, 1595, 1618, 1778, 3028, 3031, 3035, 3108, 3114, 3116, 3119, 3121, 3128, 3132, 3163, 3407, 3644
Zero-point energy: 156.1 kcal/mol
Entropy at 298.15 K (vibrations below 60 cm^-1 counted as 60): 703.5 J/(mol K)
Rotational constants (GHz): 0.361, 0.098, 0.091

C[Si](C)(C)c1nnc(NC(=O)N[C@@H]2c3snnc3[C@H]2[N+](=O)[O-])s1, C10H13N7O3S2Si:

Harmonic vibrations (cm^-1): 5, 12, 26, 36, 42, 50, 65, 73, 87, 101, 110, 146, 160, 164, 168, 170, 178, 190, 206, 224, 232, 252, 289, 298, 337, 358, 396, 441, 452, 468, 486, 500, 538, 586, 613, 618, 633, 639, 667, 668, 684, 698, 707, 710, 714, 761, 768, 776, 777, 783, 822, 848, 865, 868, 872, 874, 929, 948, 1019, 1048, 1056, 1115, 1159, 1188, 1207, 1214, 1254, 1268, 1289, 1293, 1294, 1301, 1308, 1375, 1393, 1419, 1450, 1454, 1459, 1459, 1467, 1470, 1476, 1499, 1514, 1538, 1608, 1617, 1777, 3028, 3031, 3035, 3109, 3114, 3117, 3120, 3121, 3121, 3129, 3179, 3438, 3641
Zero-point energy: 156.2 kcal/mol
Entropy at 298.15 K (vibrations below 60 cm^-1 counted as 60): 703.6 J/(mol K)
Rotational constants (GHz): 0.460, 0.078, 0.074

O=CC1CCN(O)CC1, C6H11NO2:

Harmonic vibrations (cm^-1): 71, 121, 199, 237, 263, 279, 335, 376, 403, 446, 490, 566, 708, 785, 815, 820, 943, 952, 978, 997, 1023, 1054, 1092, 1140, 1152, 1170, 1211, 1263, 1290, 1301, 1307, 1327, 1364, 1372, 1379, 1401, 1412, 1426, 1480, 1496, 1505, 1522, 1778, 2905, 2971, 2974, 2990, 3039, 3060, 3090, 3106, 3108, 3111, 3832
Zero-point energy: 107.8 kcal/mol
Entropy at 298.15 K (vibrations below 60 cm^-1 counted as 60): 381.3 J/(mol K)
Rotational constants (GHz): 4.131, 0.956, 0.823